**Computed geometry (isolated molecules, Å, at the energy minimum)**

33
C12H19ClSi
C 3.151 0.350 -0.228
H -3.192 -3.034 -1.083
Cl 1.546 2.181 2.676
H 0.197 -0.608 -0.517
H -2.485 0.461 -1.556
H 3.488 -0.487 0.370
C -2.157 -2.736 -0.911
H -2.843 -0.762 2.514
C -2.859 -1.625 1.848
C 1.678 2.222 -0.542
H -3.994 -0.035 -0.792
H -2.342 -2.444 2.351
C 3.769 0.630 -1.443
H -2.920 1.091 0.033
C 1.412 0.798 1.520
H -1.637 -3.586 -0.466
H 0.262 -1.642 0.894
C 2.293 2.503 -1.753
C -2.947 0.203 -0.601
C -0.060 0.446 1.350
H -0.573 1.313 0.929
C 2.102 1.141 0.231
C 3.340 1.706 -2.209
H -1.701 -2.537 -1.881
H 0.878 2.855 -0.181
Si -2.065 -1.237 0.201
H 1.936 -0.024 2.005
H -0.484 0.278 2.341
H 4.584 0.009 -1.787
C -0.261 -0.782 0.461
H 1.960 3.346 -2.342
H 3.821 1.928 -3.151
H -3.900 -1.921 1.717
SMILES: C[Si](C)(C)CC[C@H](Cl)c1ccccc1

25
C6H16ClNSi
N -1.419 -2.602 -1.840
H -1.855 0.435 -0.499
H -1.678 -1.082 0.377
H 0.824 -1.016 2.563
Cl -1.787 -0.270 -3.222
C 0.141 -0.402 -0.570
H -3.054 -1.388 -1.600
H -0.420 -2.559 -1.988
C -1.379 -0.546 -0.527
C 0.107 2.417 0.621
H 0.443 0.006 -1.539
H 3.147 -0.200 0.627
H 2.962 1.223 -0.398
Si 0.841 0.705 0.775
H 3.149 1.409 1.345
H -0.972 2.408 0.778
C 2.696 0.792 0.568
C 0.424 -0.007 2.453
H -0.655 -0.058 2.608
H 0.542 3.092 1.359
H 0.296 2.838 -0.368
H 0.843 0.606 3.252
C -1.976 -1.312 -1.694
H 0.618 -1.383 -0.475
H -1.837 -3.106 -2.608
SMILES: C[Si](C)(C)CC[C@H](N)Cl

28
C10H14BClO2
H -0.949 -1.447 -1.469
H 0.894 1.813 0.735
H 3.220 -2.322 3.433
C 1.877 0.422 2.041
H -3.280 1.653 -4.273
C 0.900 -1.758 2.169
C 1.897 -0.865 2.571
Cl -2.779 -0.004 0.281
H -0.621 3.222 -3.097
H 0.898 -2.764 2.569
C -1.097 0.329 -0.297
C 2.940 -1.279 3.570
B -1.661 1.593 -3.179
O -0.601 2.331 -2.741
C -0.866 -0.370 -1.630
H 2.566 -1.169 4.588
C 0.891 0.808 1.138
C -0.083 -1.377 1.268
H 2.640 1.131 2.336
H -0.854 -2.080 0.982
H 0.171 -0.165 -1.904
O -2.551 2.215 -4.012
C -1.798 0.085 -2.749
H -1.057 1.407 -0.432
H -2.835 -0.130 -2.477
C -0.096 -0.086 0.741
H -1.599 -0.523 -3.639
H 3.836 -0.669 3.477
SMILES: Cc1ccc([C@H](Cl)CCB(O)O)cc1